## Calculated acidities (isolated molecules, 298.15 K, from a machine-learned potential, ±0.5 kcal/mol)

### Fc1cnccc1S

ion formed: atom, deprotonation enthalpy (kcal/mol)
Fc1cnccc1[S-]: S, 329.4

### N#Cc1cnccc1N

N#Cc1cnccc1[NH-]: N, 342.1